Relaxed molecules, computed positions (Å). Atoms in no particular order

atom  x (Å)   y (Å)   z (Å)
O1    1.008   -0.669  0.847
H2    -0.965  2.380   2.683
O3    -2.583  2.706   0.357
O4    -0.432  3.933   0.305
H5    1.011   -0.691  -2.813
O6    -0.600  1.810   -0.787
H7    -2.427  0.860   -1.107
C8    1.595   -3.003  0.808
H9    0.743   -3.678  0.735
H10   1.239   0.306   -1.358
H11   -1.064  0.832   1.787
H12   2.415   -3.443  0.248
O13   1.123   -1.755  -1.118
H14   0.460   1.755   1.787
H15   1.867   -2.873  1.850
C16   -0.622  1.824   1.815
H17   -1.404  -1.160  -2.025
C18   -0.767  -0.361  -1.673
C19   0.709   -0.542  -1.780
C20   1.215   -1.678  0.220
S21   -1.160  2.723   0.408
C22   -1.359  0.722   -1.185

Bonds of each atom but hydrogen, with their lengths:
O1: C20 1.206
O3: S21 1.424
O4: S21 1.416
O6: S21 1.605, C22 1.385
C8: H9 1.089, H12 1.086, H15 1.085, C20 1.499
O13: C19 1.443, C20 1.343
C16: H2 1.086, H11 1.086, H14 1.085, S21 1.754
C18: H17 1.081, C19 1.491, C22 1.327
C19: H5 1.087, H10 1.085, O13 1.443, C18 1.491
C20: O1 1.206, C8 1.499, O13 1.343
S21: O3 1.424, O4 1.416, O6 1.605, C16 1.754
C22: O6 1.385, H7 1.080, C18 1.327

Double bonds: O1=C20, O3=S21, O4=S21, C18=C22

C18=C22 Z: C19 and O6 on the same side

SMILES: CC(=O)OC/C=C\OS(C)(=O)=O

Atoms in the order of the SMILES: C8, C20, O1, O13, C19, C18, C22, O6, S21, C16, O3, O4


atom  x (Å)   y (Å)   z (Å)
H1    -3.664  0.958   -0.372
S2    2.528   -1.676  0.046
C3    -1.124  0.101   -0.021
C4    0.243   -0.276  0.252
C5    -3.715  2.444   1.109
H6    -3.231  2.991   1.903
Br7   -5.480  2.983   0.789
H8    0.769   0.242   1.047
H9    4.514   -1.475  -1.127
H10   0.458   -1.833  -1.203
O11   2.916   -0.869  1.165
H12   -1.224  1.588   1.463
H13   -1.648  -0.424  -0.812
C14   -3.121  1.469   0.412
O15   2.592   -3.106  0.122
C16   3.492   -1.172  -1.346
H17   3.130   -1.684  -2.232
H18   3.426   -0.093  -1.453
C19   0.895   -1.239  -0.411
C20   -1.755  1.071   0.670

Bonds of each atom but hydrogen, with their lengths:
S2: O11 1.433, O15 1.433, C16 1.767, C19 1.751
C3: C4 1.444, H13 1.084, C20 1.348
C4: C3 1.444, H8 1.085, C19 1.339
C5: H6 1.079, Br7 1.873, C14 1.338
Br7: C5 1.873
O11: S2 1.433
C14: H1 1.082, C5 1.338, C20 1.446
O15: S2 1.433
C16: S2 1.767, H9 1.088, H17 1.085, H18 1.086
C19: S2 1.751, C4 1.339, H10 1.082
C20: C3 1.348, H12 1.085, C14 1.446

Double bonds: S2=O11, S2=O15, C3=C20, C4=C19, C5=C14

C19=C4 E: S2 and C3 on opposite sides
C3=C20 E: C4 and C14 on opposite sides
C14=C5 E: C20 and Br7 on opposite sides

SMILES: CS(=O)(=O)/C=C/C=C/C=C/Br

Atoms in the order of the SMILES: C16, S2, O11, O15, C19, C4, C3, C20, C14, C5, Br7


atom  x (Å)   y (Å)   z (Å)
C1    -1.628  1.263   -2.983
H2    -3.268  -1.525  0.501
H3    -0.959  2.919   -0.318
H4    -2.163  0.749   -3.742
H5    -2.239  -2.509  -0.576
C6    -2.320  -1.571  -0.027
C7    0.688   1.247   0.818
C8    0.746   1.641   -0.454
H9    2.583   -0.495  -0.365
C10   0.208   -1.655  0.374
H11   -2.264  -0.762  -0.757
H12   1.882   0.536   2.472
C13   -1.178  -1.427  0.945
C14   1.310   -1.216  1.294
H15   0.217   3.428   -1.519
C16   1.578   0.264   1.471
H17   0.298   -2.722  0.145
O18   -1.354  -1.134  2.106
H19   1.531   1.277   -1.107
C20   2.548   -0.597  0.710
H21   -0.115  1.628   1.443
H22   0.264   -1.138  -0.586
H23   3.501   -0.805  1.173
C24   -1.026  1.864   -2.128
C25   -0.270  2.556   -1.080
H26   1.427   -1.811  2.188

Bonds of each atom but hydrogen, with their lengths:
C1: H4 1.061, C24 1.206
C6: H2 1.086, H5 1.090, H11 1.091, C13 1.507
C7: C8 1.333, C16 1.478, H21 1.087
C8: C7 1.333, H19 1.084, C25 1.504
C10: C13 1.516, C14 1.501, H17 1.095, H22 1.092
C13: C6 1.507, C10 1.516, O18 1.210
C14: C10 1.501, C16 1.514, C20 1.502, H26 1.080
C16: C7 1.478, H12 1.081, C14 1.514, C20 1.504
O18: C13 1.210
C20: H9 1.080, C14 1.502, C16 1.504, H23 1.080
C24: C1 1.206, C25 1.466
C25: H3 1.090, C8 1.504, H15 1.091, C24 1.466

Double bonds: C7=C8, C13=O18
Triple bond: C1#C24

C8=C7 E: C25 and C16 on opposite sides

SMILES: C#CC/C=C/[C@@H]1C[C@@H]1CC(C)=O

Atoms in the order of the SMILES: C1, C24, C25, C8, C7, C16, C20, C14, C10, C13, C6, O18


atom  x (Å)   y (Å)   z (Å)
C1    0.923   0.093   0.256
H2    0.520   1.602   -1.957
C3    -0.577  1.805   1.312
H4    -0.651  -2.233  -0.354
C5    0.275   2.093   -1.014
H6    1.244   -0.375  -0.674
H7    1.168   2.608   -0.657
H8    -0.341  -3.348  1.025
O9    1.504   -2.646  -1.425
H10   -0.491  2.843   -1.211
O11   1.780   -4.120  0.148
S12   0.609   -1.236  1.455
H13   -1.229  -0.164  -1.453
N14   1.208   -3.171  -0.359
H15   0.288   2.341   1.705
H16   -1.372  2.530   1.136
H17   -1.858  -0.336  0.200
C18   0.062   -2.566  0.392
H19   -0.920  1.104   2.072
C20   -1.459  0.371   -0.529
C21   -0.224  1.081   0.017
H22   -2.242  1.097   -0.748
H23   1.783   0.627   0.663

Bonds of each atom but hydrogen, with their lengths:
C1: H6 1.089, S12 1.817, C21 1.533, H23 1.091
C3: H15 1.091, H16 1.090, H19 1.089, C21 1.525
C5: H2 1.091, H7 1.091, H10 1.090, C21 1.528
O9: N14 1.225
O11: N14 1.219
S12: C1 1.817, C18 1.788
N14: O9 1.225, O11 1.219, C18 1.498
C18: H4 1.084, H8 1.084, S12 1.788, N14 1.498
C20: H13 1.092, H17 1.091, C21 1.526, H22 1.090
C21: C1 1.533, C3 1.525, C5 1.528, C20 1.526

Double bond: O9=N14

SMILES: CC(C)(C)CSC[N+](=O)[O-]

Atoms in the order of the SMILES: C3, C21, C5, C20, C1, S12, C18, N14, O9, O11


atom  x (Å)   y (Å)   z (Å)
O1    -0.241  1.872   -0.525
O2    1.080   -0.006  0.432
H3    3.007   2.043   -0.638
H4    -1.728  -2.420  -0.621
C5    -1.019  -1.602  -0.505
C6    0.168   -0.492  1.348
C7    -0.824  -1.278  0.941
H8    -0.729  1.073   -0.820
O9    -1.534  -0.429  -1.168
H10   -0.068  -1.882  -0.959
P11   1.115   1.578   0.180
O12   1.413   2.384   1.351
H13   -1.513  -1.660  1.677
H14   -1.658  -0.636  -2.097
O15   2.195   1.650   -0.967
H16   0.339   -0.193  2.373

Bonds of each atom but hydrogen, with their lengths:
O1: H8 0.982, P11 1.556
O2: C6 1.381, P11 1.604
C5: H4 1.089, C7 1.495, O9 1.442, H10 1.090
C6: O2 1.381, C7 1.329, H16 1.081
C7: C5 1.495, C6 1.329, H13 1.078
O9: C5 1.442, H14 0.960
P11: O1 1.556, O2 1.604, O12 1.452, O15 1.577
O12: P11 1.452
O15: H3 0.960, P11 1.577

Double bonds: C6=C7, P11=O12

C6=C7 Z: O2 and C5 on the same side

SMILES: O=P(O)(O)O/C=C\CO

Atoms in the order of the SMILES: O12, P11, O15, O1, O2, C6, C7, C5, O9


atom  x (Å)   y (Å)   z (Å)
C1    -1.713  1.392   0.442
C2    0.475   0.336   0.071
H3    -1.446  -0.645  -0.034
C4    1.229   -0.746  -0.213
H5    -4.988  0.295   0.373
H6    -4.880  2.591   0.903
H7    -3.715  -0.245  -0.726
C8    4.907   -1.739  -0.641
H9    0.965   1.288   0.248
H10   3.154   0.246   -0.144
Cl11  5.478   -2.190  -2.287
C12   -0.964  0.308   0.153
C13   3.427   -1.790  -0.565
C14   2.670   -0.713  -0.302
H15   5.379   -2.451  0.031
H16   -3.621  -0.641  0.984
H17   0.741   -1.699  -0.387
C18   -3.917  0.135   0.277
C19   -3.803  2.551   0.831
H20   -1.210  2.337   0.626
H21   2.960   -2.753  -0.738
C22   -3.165  1.408   0.530
H23   -3.253  3.464   1.011
H24   5.286   -0.742  -0.440

Bonds of each atom but hydrogen, with their lengths:
C1: C12 1.349, H20 1.086, C22 1.455
C2: C4 1.349, H9 1.085, C12 1.442
C4: C2 1.349, C14 1.444, H17 1.085
C8: Cl11 1.800, C13 1.483, H15 1.087, H24 1.085
Cl11: C8 1.800
C12: C1 1.349, C2 1.442, H3 1.084
C13: C8 1.483, C14 1.342, H21 1.084
C14: C4 1.444, H10 1.086, C13 1.342
C18: H5 1.087, H7 1.091, H16 1.091, C22 1.500
C19: H6 1.080, C22 1.343, H23 1.081
C22: C1 1.455, C18 1.500, C19 1.343

Double bonds: C1=C12, C2=C4, C13=C14, C19=C22

C1=C12 E: C22 and C2 on opposite sides
C2=C4 E: C12 and C14 on opposite sides
C14=C13 E: C4 and C8 on opposite sides

SMILES: C=C(C)/C=C/C=C/C=C/CCl

Atoms in the order of the SMILES: C19, C22, C18, C1, C12, C2, C4, C14, C13, C8, Cl11